**Interaction energies, computed (gas phase, molecules kept rigid in the shapes that they have in contact, zero with the same shapes far apart, ±0.1 kcal/mol)**

CC(=O)/C=C/Br and ClC(Cl)Cl, C···Cl

distance (Å)	interaction energy (kcal/mol)
3.23	-2.0
3.43	-4.9
3.63	-5.6
3.83	-5.2
4.03	-4.5
4.33	-3.5
4.63	-2.6
5.13	-1.6
5.63	-1.0
6.63	-0.5
7.63	-0.3
9.63	-0.1

CC#CCO and c1ccncc1, H···N

distance (Å)	interaction energy (kcal/mol)
1.49	-2.9
1.69	-8.0
1.89	-9.1
2.09	-8.5
2.29	-7.3
2.59	-5.4
2.89	-3.9
3.39	-2.2
3.89	-1.3
4.89	-0.5
5.89	-0.2
7.89	-0.1

[C-]#[N+]C[C@@H]1CO1 and CNC(C)=O, H···O

distance (Å)	interaction energy (kcal/mol)
1.83	-4.6
2.03	-6.6
2.23	-7.1
2.43	-6.8
2.63	-6.2
2.93	-5.1
3.23	-4.1
3.73	-2.7
4.23	-1.9
5.23	-0.9
6.23	-0.5
8.23	-0.2